Computed bond dissociation enthalpies (gas phase, 298.15 K, ±0.5 kcal/mol):

CCC1COC(C)C1:

bond: radicals formed, bond dissociation enthalpy (kcal/mol)
C-H: [CH2]C1CC(CC)CO1 + hydrogen atom ([H]), 102.5
C-H: [CH2]CC1COC(C)C1 + hydrogen atom ([H]), 101.4
C-H: C[CH]C1COC(C)C1 + hydrogen atom ([H]), 98.7
C-H: CCC1[CH]C(C)OC1 + hydrogen atom ([H]), 98.5
C-H: CC[C]1COC(C)C1 + hydrogen atom ([H]), 96.5
C-H: CCC1[CH]OC(C)C1 + hydrogen atom ([H]), 93.1
C-H: CCC1CO[C](C)C1 + hydrogen atom ([H]), 92.5
C-C: methyl radical ([CH3]) + [CH2]C1COC(C)C1, 89.2
C-C: ethyl radical ([CH2]C) + CC1C[CH]CO1, 86.5
C-C: CCC1C[CH]OC1 + methyl radical ([CH3]), 85.9

CCC1COC(C2CC2)C1:

C-H: CCC1COC(C2[CH]C2)C1 + hydrogen atom ([H]), 108.9
C-H: CCC1COC([C]2CC2)C1 + hydrogen atom ([H]), 107.1
C-H: [CH2]CC1COC(C2CC2)C1 + hydrogen atom ([H]), 101.3
C-H: CCC1[CH]C(C2CC2)OC1 + hydrogen atom ([H]), 99.1
C-H: C[CH]C1COC(C2CC2)C1 + hydrogen atom ([H]), 98.7
C-H: CC[C]1COC(C2CC2)C1 + hydrogen atom ([H]), 96.9
C-C: CCC1C[CH]OC1 + [CH]1CC1, 94.6
C-H: CCC1[CH]OC(C2CC2)C1 + hydrogen atom ([H]), 93.3
C-H: CCC1CO[C](C2CC2)C1 + hydrogen atom ([H]), 91.5
C-C: methyl radical ([CH3]) + [CH2]C1COC(C2CC2)C1, 89.2
C-C: ethyl radical ([CH2]C) + [CH]1COC(C2CC2)C1, 86.8

CCC1COC(CC)C1:

C-H: [CH2]CC1CC(CC)CO1 + hydrogen atom ([H]), 101.5
C-H: [CH2]CC1COC(CC)C1 + hydrogen atom ([H]), 101.4
C-H: C[CH]C1CC(CC)CO1 + hydrogen atom ([H]), 99.8
C-H: C[CH]C1COC(CC)C1 + hydrogen atom ([H]), 98.7
C-H: CCC1[CH]C(CC)OC1 + hydrogen atom ([H]), 98.4
C-H: CC[C]1COC(CC)C1 + hydrogen atom ([H]), 96.4
C-H: CCC1[CH]OC(CC)C1 + hydrogen atom ([H]), 93.1
C-H: CC[C]1CC(CC)CO1 + hydrogen atom ([H]), 92.8
C-C: [CH2]C1CC(CC)CO1 + methyl radical ([CH3]), 90.6
C-C: methyl radical ([CH3]) + [CH2]C1COC(CC)C1, 89.3
C-C: ethyl radical ([CH2]C) + CCC1C[CH]CO1, 86.6
C-C: CCC1C[CH]OC1 + ethyl radical ([CH2]C), 85.0

CCC1COC(Cc2ccccc2)C1:

C-H: CCC1COC(Cc2cc[c]cc2)C1 + hydrogen atom ([H]), 112.7
C-H: CCC1COC(Cc2c[c]ccc2)C1 + hydrogen atom ([H]), 112.4
C-H: CCC1COC(Cc2[c]cccc2)C1 + hydrogen atom ([H]), 112.1
C-C: [CH2]C1CC(CC)CO1 + phenyl radical ([c]1ccccc1), 104.9
C-H: [CH2]CC1COC(Cc2ccccc2)C1 + hydrogen atom ([H]), 101.2
C-H: C[CH]C1COC(Cc2ccccc2)C1 + hydrogen atom ([H]), 98.6
C-H: CCC1[CH]C(Cc2ccccc2)OC1 + hydrogen atom ([H]), 97.8
C-H: CC[C]1COC(Cc2ccccc2)C1 + hydrogen atom ([H]), 97.4
C-H: CCC1[CH]OC(Cc2ccccc2)C1 + hydrogen atom ([H]), 93.8
C-H: CCC1CO[C](Cc2ccccc2)C1 + hydrogen atom ([H]), 92.4
C-H: CCC1COC([CH]c2ccccc2)C1 + hydrogen atom ([H]), 90.4
C-C: methyl radical ([CH3]) + [CH2]C1COC(Cc2ccccc2)C1, 89.3
C-C: ethyl radical ([CH2]C) + [CH]1COC(Cc2ccccc2)C1, 87.6
C-C: CCC1C[CH]OC1 + benzyl radical ([CH2]c1ccccc1), 74.8

CCC1COC(Cl)C1:

C-H: [CH2]CC1COC(Cl)C1 + hydrogen atom ([H]), 101.4
C-H: C[CH]C1COC(Cl)C1 + hydrogen atom ([H]), 98.8
C-H: CCC1[CH]C(Cl)OC1 + hydrogen atom ([H]), 97.6
C-H: CC[C]1COC(Cl)C1 + hydrogen atom ([H]), 97.0
C-H: CCC1CO[C](Cl)C1 + hydrogen atom ([H]), 96.4
C-H: CCC1[CH]OC(Cl)C1 + hydrogen atom ([H]), 95.7
C-C: methyl radical ([CH3]) + [CH2]C1COC(Cl)C1, 89.6
C-C: ethyl radical ([CH2]C) + ClC1C[CH]CO1, 87.3
C-Cl: CCC1C[CH]OC1 + chlorine atom ([Cl]), 83.8

CCC1COC(F)C1:

C-F: CCC1C[CH]OC1 + fluorine atom ([F]), 117.7
C-H: [CH2]CC1COC(F)C1 + hydrogen atom ([H]), 101.4
C-H: CCC1CO[C](F)C1 + hydrogen atom ([H]), 100.3
C-H: CCC1[CH]C(F)OC1 + hydrogen atom ([H]), 99.9
C-H: C[CH]C1COC(F)C1 + hydrogen atom ([H]), 98.8
C-H: CC[C]1COC(F)C1 + hydrogen atom ([H]), 97.3
C-H: CCC1[CH]OC(F)C1 + hydrogen atom ([H]), 95.8
C-C: methyl radical ([CH3]) + [CH2]C1COC(F)C1, 89.5
C-C: ethyl radical ([CH2]C) + FC1C[CH]CO1, 87.4